Conformers, computed (isolated molecules, atoms numbered as in the SMILES, hydrogens last, machine-learned potential, ±0.1 kcal/mol):

NS(=O)(=O)[C@]1(NO)CCC[C@@H]2CCCOCC[C@]21C(F)(F)F:

conformer	shape	energy above the lowest (kcal/mol)
1	H23-N1-S2-O3 125°; N1-S2-C5-N6 47°; S2-C5-N6-O7 54°; C5-N6-O7-H26 -35°; C17-C18-C19-F20 51°; S2 on C5 equatorial; N6 on C5 axial; C12 on C11 equatorial; C17 on C18 equatorial; C19 on C18 axial; hydrogen bond O7-H···O4 1.88 Å	0.00
2	H23-N1-S2-O3 120°; N1-S2-C5-N6 158°; S2-C5-N6-O7 43°; C5-N6-O7-H26 132°; C17-C18-C19-F20 -64°; S2 on C5 equatorial; N6 on C5 axial; C12 on C11 equatorial; C17 on C18 equatorial; C19 on C18 axial	0.21
3	H23-N1-S2-O3 -12°; N1-S2-C5-N6 154°; S2-C5-N6-O7 55°; C5-N6-O7-H26 110°; C17-C18-C19-F20 53°; S2 on C5 equatorial; N6 on C5 axial; C12 on C11 equatorial; C17 on C18 equatorial; C19 on C18 axial; hydrogen bond O7-H···O15 2.00 Å	0.34
4	H23-N1-S2-O3 5°; N1-S2-C5-N6 -74°; S2-C5-N6-O7 -84°; C5-N6-O7-H26 87°; C17-C18-C19-F20 60°; S2 on C5 equatorial; N6 on C5 axial; C12 on C11 equatorial; C17 on C18 equatorial; C19 on C18 axial; hydrogen bond O7-H···O4 2.02 Å	1.27
5	H23-N1-S2-O3 22°; N1-S2-C5-N6 32°; S2-C5-N6-O7 43°; C5-N6-O7-H26 119°; C17-C18-C19-F20 -51°; S2 on C5 equatorial; N6 on C5 axial; C12 on C11 equatorial; C17 on C18 equatorial; C19 on C18 axial	1.43

CN([C@H]1CCC[C@](F)(P(C)C)C1)[C@]1(CO)CNC[C@H]1F:

conformer	shape	energy above the lowest (kcal/mol)
1	C1-N2-C3-C4 -59°; C6-C7-P9-C10 165°; C1-N2-C13-C14 -173°; N2-C13-C14-O15 -166°; C13-C14-O15-H41 -79°; N2 on C3 equatorial; F8 on C7 equatorial; P9 on C7 axial	0.00
2	C1-N2-C3-C4 -75°; C6-C7-P9-C10 165°; C1-N2-C13-C14 62°; N2-C13-C14-O15 49°; C13-C14-O15-H41 -30°; N2 on C3 equatorial; F8 on C7 equatorial; P9 on C7 axial; hydrogen bond O15-H···N2 2.10 Å	0.25
3	C1-N2-C3-C4 -87°; C6-C7-P9-C10 166°; C1-N2-C13-C14 43°; N2-C13-C14-O15 -78°; C13-C14-O15-H41 -171°; N2 on C3 equatorial; F8 on C7 equatorial; P9 on C7 axial	4.35
4	C1-N2-C3-C4 -79°; C6-C7-P9-C10 166°; C1-N2-C13-C14 -85°; N2-C13-C14-O15 66°; C13-C14-O15-H41 79°	5.35
5	C1-N2-C3-C4 -79°; C6-C7-P9-C10 165°; C1-N2-C13-C14 -84°; N2-C13-C14-O15 63°; C13-C14-O15-H41 160°	6.22

CN([C@H]1CCC[C@](F)(P(C)C)C1)[C@@]1(CO)CNC[C@H]1F:

conformer	shape	energy above the lowest (kcal/mol)
1	C1-N2-C3-C4 -80°; C6-C7-P9-C10 166°; C1-N2-C13-C14 144°; N2-C13-C14-O15 -54°; C13-C14-O15-H41 42°; N2 on C3 equatorial; F8 on C7 equatorial; P9 on C7 axial; hydrogen bond O15-H···N2 2.14 Å	0.00
2	C1-N2-C3-C4 -136°; C6-C7-P9-C10 178°; C1-N2-C13-C14 74°; N2-C13-C14-O15 -163°; C13-C14-O15-H41 -52°; N2 on C3 equatorial; F8 on C7 equatorial; P9 on C7 axial; hydrogen bond O15-H···N17 1.97 Å	1.86
3	C1-N2-C3-C4 -60°; C6-C7-P9-C10 164°; C1-N2-C13-C14 -168°; N2-C13-C14-O15 -170°; C13-C14-O15-H41 180°; N2 on C3 equatorial; F8 on C7 equatorial; P9 on C7 axial	4.08
4	C1-N2-C3-C4 -81°; C6-C7-P9-C10 57°; C1-N2-C13-C14 -78°; N2-C13-C14-O15 -175°; C13-C14-O15-H41 -38°; hydrogen bond O15-H···N17 1.92 Å	6.34
5	C1-N2-C3-C4 -51°; C6-C7-P9-C10 41°; C1-N2-C13-C14 -151°; N2-C13-C14-O15 44°; C13-C14-O15-H41 -28°; hydrogen bond O15-H···N2 2.03 Å	6.75

COc1cnc(/C=C/[C@H]2CO2)cc1C(F)F:

conformer	shape	energy above the lowest (kcal/mol)
1	C1-O2-C3-C4 0°; N5-C6-C7-C8 1°; C7-C8-C9-C10 151°; C12-C13-C14-F15 18°	0.00
2	C1-O2-C3-C4 0°; N5-C6-C7-C8 -1°; C7-C8-C9-C10 -69°; C12-C13-C14-F15 -17°	0.30
3	C1-O2-C3-C4 0°; N5-C6-C7-C8 -177°; C7-C8-C9-C10 -66°; C12-C13-C14-F15 -102°	1.37

COc1cnc(/C=C\[C@H]2CO2)cc1C(F)F:

conformer	shape	energy above the lowest (kcal/mol)
1	C1-O2-C3-C4 -1°; N5-C6-C7-C8 -11°; C7-C8-C9-C10 137°; C12-C13-C14-F15 103°	0.00
2	C1-O2-C3-C4 1°; N5-C6-C7-C8 -146°; C7-C8-C9-C10 170°; C12-C13-C14-F15 -102°	1.68
3	C1-O2-C3-C4 1°; N5-C6-C7-C8 -153°; C7-C8-C9-C10 57°; C12-C13-C14-F15 18°	2.19

NC(=O)[C@H]1C[C@H](NO)OCO1:

conformer	shape	energy above the lowest (kcal/mol)
1	H12-N1-C2-O3 1°; N1-C2-C4-C5 -121°; C5-C6-N7-O8 162°; C6-N7-O8-H19 113°; C2 on C4 equatorial; N7 on C6 axial	0.00
2	H12-N1-C2-O3 0°; N1-C2-C4-C5 -119°; C5-C6-N7-O8 74°; C6-N7-O8-H19 -124°; C2 on C4 equatorial; N7 on C6 axial	0.40
3	H12-N1-C2-O3 -179°; N1-C2-C4-C5 -155°; C5-C6-N7-O8 176°; C6-N7-O8-H19 -125°; C2 on C4 axial; N7 on C6 equatorial	0.89
4	H12-N1-C2-O3 1°; N1-C2-C4-C5 -118°; C5-C6-N7-O8 -176°; C6-N7-O8-H19 -124°; C2 on C4 equatorial; N7 on C6 axial	1.91
5	H12-N1-C2-O3 -174°; N1-C2-C4-C5 -135°; C5-C6-N7-O8 -66°; C6-N7-O8-H19 129°	2.01